# Reaction enthalpies from bond strengths, computed (isolated molecules, 298.15 K, bond dissociation enthalpies in kJ/mol, machine-learned potential, ±2 kJ/mol)

O=C(C=CCBr)Cc1ccccc1 + hydrogen peroxide, OO -> O=C(C=CO)Cc1ccccc1 + OCBr; broken C-C in O=C(C=CCBr)Cc1ccccc1 422.5, O-O in hydrogen peroxide, OO 209.5; formed C-O in O=C(C=CO)Cc1ccccc1 501.4, C-O in OCBr 397.4; ΔH 632.0 - 898.8 = -266.8 kJ/mol

ON=CCOC(F)(F)F + bromine, BrBr -> FC(F)(F)OCBr + ON=CBr; broken C-C in ON=CCOC(F)(F)F 400.6, Br-Br in bromine, BrBr 192.5; formed C-Br in FC(F)(F)OCBr 281.4, C-Br in ON=CBr 314.8; ΔH 593.1 - 596.2 = -3.1 kJ/mol

CN=C(CC1CC1)OC + hydrogen chloride, Cl -> chloromethylcyclopropane, ClCC1CC1 + CN=COC; broken C-C in CN=C(CC1CC1)OC 377.7, Cl-H in hydrogen chloride, Cl 431.1; formed C-Cl in chloromethylcyclopropane, ClCC1CC1 344.1, C-H in CN=COC 428.4; ΔH 808.8 - 772.5 = 36.3 kJ/mol